## Calculated bond lengths and angles (gas phase, atoms numbered as in the SMILES, hydrogens last)

### CC(C)(C)c1ccc(OC(=O)[C@@H]2C[C@@H](/C=N/O)C2)c(N)c1O

| bond | length (Å) |
| --- | --- |
| C1-C2 | 1.534 |
| C2-C3 | 1.528 |
| C2-C4 | 1.534 |
| C2-C5 | 1.527 |
| C5:C6 | 1.395 |
| C6:C7 | 1.391 |
| C7:C8 | 1.380 |
| C8-O9 | 1.396 |
| O9-C10 | 1.355 |
| C10=O11 | 1.204 |
| C10-C12 | 1.498 |
| C12-C13 | 1.558 |
| C13-C14 | 1.541 |
| C14-C15 | 1.485 |
| C15=N16 | 1.273 |
| N16-O17 | 1.403 |
| C14-C18 | 1.554 |
| C8:C19 | 1.387 |
| C19-N20 | 1.431 |
| C19:C21 | 1.401 |
| C21-O22 | 1.355 |
| C21:C5 | 1.405 |
| C18-C12 | 1.541 |
| C1-H23 | 1.087 |
| C1-H24 | 1.091 |
| C1-H25 | 1.091 |
| C3-H26 | 1.091 |
| C3-H27 | 1.090 |
| C3-H28 | 1.091 |
| C4-H29 | 1.091 |
| C4-H30 | 1.091 |
| C4-H31 | 1.086 |
| C6-H32 | 1.079 |
| C7-H33 | 1.080 |
| C12-H34 | 1.087 |
| C13-H35 | 1.087 |
| C13-H36 | 1.086 |
| C14-H37 | 1.091 |
| C15-H38 | 1.088 |
| O17-H39 | 0.959 |
| C18-H40 | 1.088 |
| C18-H41 | 1.086 |
| N20-H42 | 1.013 |
| N20-H43 | 1.011 |
| O22-H44 | 0.974 |

| angle | value (degrees) |
| --- | --- |
| C1-C2-C3 | 107.7 |
| C1-C2-C4 | 110.0 |
| C1-C2-C5 | 109.9 |
| C3-C2-C4 | 107.7 |
| C3-C2-C5 | 111.6 |
| C4-C2-C5 | 110.0 |
| C2-C5-C6 | 122.2 |
| C2-C5-C21 | 121.5 |
| C6-C5-C21 | 116.3 |
| C5-C6-C7 | 122.9 |
| C6-C7-C8 | 118.9 |
| C7-C8-O9 | 117.8 |
| C7-C8-C19 | 121.0 |
| O9-C8-C19 | 121.1 |

### CC(C)(C)c1ccc(S)cc1C(C)(C)C

| bond | length (Å) |
| --- | --- |
| C1-C2 | 1.539 |
| C2-C3 | 1.535 |
| C2-C4 | 1.542 |
| C2-C5 | 1.554 |
| C5:C6 | 1.404 |
| C6:C7 | 1.385 |
| C7:C8 | 1.380 |
| C8-S9 | 1.763 |
| C8:C10 | 1.389 |
| C10:C11 | 1.403 |
| C11-C12 | 1.556 |
| C12-C13 | 1.542 |
| C12-C14 | 1.538 |
| C12-C15 | 1.535 |
| C11:C5 | 1.437 |
| C1-H16 | 1.091 |
| C1-H17 | 1.083 |
| C1-H18 | 1.092 |
| C3-H19 | 1.091 |
| C3-H20 | 1.080 |
| C3-H21 | 1.091 |
| C4-H22 | 1.090 |
| C4-H23 | 1.088 |
| C4-H24 | 1.090 |
| C6-H25 | 1.075 |
| C7-H26 | 1.082 |
| S9-H27 | 1.336 |
| C10-H28 | 1.076 |
| C13-H29 | 1.090 |
| C13-H30 | 1.090 |
| C13-H31 | 1.088 |
| C14-H32 | 1.091 |
| C14-H33 | 1.084 |
| C14-H34 | 1.092 |
| C15-H35 | 1.079 |
| C15-H36 | 1.091 |
| C15-H37 | 1.091 |

| angle | value (degrees) |
| --- | --- |
| C1-C2-C3 | 112.3 |
| C1-C2-C4 | 104.8 |
| C1-C2-C5 | 109.3 |
| C3-C2-C4 | 103.0 |
| C3-C2-C5 | 114.8 |
| C4-C2-C5 | 112.1 |
| C2-C5-C6 | 114.3 |
| C2-C5-C11 | 129.3 |
| C6-C5-C11 | 116.2 |
| C5-C6-C7 | 125.4 |
| C6-C7-C8 | 118.3 |
| C7-C8-S9 | 124.0 |
| C7-C8-C10 | 118.2 |
| S9-C8-C10 | 117.8 |